Effects of one substituent (computed, isolated molecules)

**Length of the C#C bond**

substituent,molecule,length of the C#C bond (Å)
H,C#CCC1CC1,1.205
methyl,CC#CCC1CC1,1.206
fluoromethyl,FCC#CCC1CC1,1.206
2-oxopropyl,CC(=O)CC#CCC1CC1,1.207
cyano,N#CC#CCC1CC1,1.209
cyclobutyl,C(#CC1CCC1)CC1CC1,1.208
hydroxymethyl,OCC#CCC1CC1,1.207
cyanomethyl,N#CCC#CCC1CC1,1.205
4-pyridyl,C(#Cc1ccncc1)CC1CC1,1.209

**Length of the C-C bond**

substituent,molecule,length of the C-C bond (Å)
carboxymethyl,O=C(O)CCCBr,1.514
cyanomethyl,N#CCCCBr,1.513
hydroxymethyl,OCCCBr,1.513
methoxycarbonyl,COC(=O)CCBr,1.511
H,CCBr,1.509
2-oxopropyl,CC(=O)CCCBr,1.514
cyclopropyl,BrCCC1CC1,1.514
4-pyridyl,BrCCc1ccncc1,1.519
chloromethyl,ClCCCBr,1.512
methylsulfonyl,CS(=O)(=O)CCBr,1.513
hydroxy,OCCBr,1.510
propargyl,C#CCCCBr,1.512
nitro,O=[N+]([O-])CCBr,1.504
2-thienyl,BrCCc1cccs1,1.519
tert-butyl,CC(C)(C)CCBr,1.513
silyl,[SiH3]CCBr,1.511
trifluoromethoxy,FC(F)(F)OCCBr,1.506
mercapto,SCCBr,1.509
difluoromethyl,FC(F)CCBr,1.512
propynyl,CC#CCCBr,1.520

**Length of the C-N bond**

substituent,molecule,length of the C-N bond (Å)
phenyl,O=CCNS(=O)(=O)Cc1ccccc1,1.448
carboxy,O=CCNS(=O)(=O)CC(=O)O,1.443
acetoxy,CC(=O)OCS(=O)(=O)NCC=O,1.445
mercapto,O=CCNS(=O)(=O)CS,1.447
tert-butyl,CC(C)(C)CS(=O)(=O)NCC=O,1.445
ethynyl,C#CCS(=O)(=O)NCC=O,1.447
ethyl,CCCS(=O)(=O)NCC=O,1.446
H,CS(=O)(=O)NCC=O,1.447
formyl,O=CCNS(=O)(=O)CC=O,1.443
trifluoromethyl,O=CCNS(=O)(=O)CC(F)(F)F,1.448
fluoro,O=CCNS(=O)(=O)CF,1.450
carbamoyl,NC(=O)CS(=O)(=O)NCC=O,1.446
hydroxymethyl,O=CCNS(=O)(=O)CCO,1.447
acetamido,CC(=O)NCS(=O)(=O)NCC=O,1.447
isopropyl,CC(C)CS(=O)(=O)NCC=O,1.443
acetyl,CC(=O)CS(=O)(=O)NCC=O,1.442
chloro,O=CCNS(=O)(=O)CCl,1.448
cyano,N#CCS(=O)(=O)NCC=O,1.450
methoxy,COCS(=O)(=O)NCC=O,1.448
amino,NCS(=O)(=O)NCC=O,1.449
methylthio,CSCS(=O)(=O)NCC=O,1.449
cyclopropyl,O=CCNS(=O)(=O)CC1CC1,1.446
nitro,O=CCNS(=O)(=O)C[N+](=O)[O-],1.445
bromo,O=CCNS(=O)(=O)CBr,1.448
methyl,CCS(=O)(=O)NCC=O,1.446
hydroxy,O=CCNS(=O)(=O)CO,1.438
benzyl,O=CCNS(=O)(=O)CCc1ccccc1,1.442
dimethylamino,CN(C)CS(=O)(=O)NCC=O,1.448
methylsulfonyl,CS(=O)(=O)CS(=O)(=O)NCC=O,1.445
methoxycarbonyl,COC(=O)CS(=O)(=O)NCC=O,1.449
vinyl,C=CCS(=O)(=O)NCC=O,1.447
aminomethyl,NCCS(=O)(=O)NCC=O,1.445